# Calculated conformers of C[C@@H](C(=O)O)C(C)(C)C (gas phase, atoms numbered as in the SMILES, hydrogens last, machine-learned potential, ±0.1 kcal/mol)

| conformer | shape | energy above the lowest (kcal/mol) |
| --- | --- | --- |
| 1 | C1-C2-C3-O4 52°; C2-C3-O5-H14 -179°; C1-C2-C6-C7 70° | 0.00 |
| 2 | C1-C2-C3-O4 -139°; C2-C3-O5-H14 180°; C1-C2-C6-C7 58° | 1.02 |
| 3 | C1-C2-C3-O4 45°; C2-C3-O5-H14 -1°; C1-C2-C6-C7 67° | 4.77 |
| 4 | C1-C2-C3-O4 -142°; C2-C3-O5-H14 -1°; C1-C2-C6-C7 53° | 5.54 |